Heats of reaction (computed, gas phase, 298.15 K, ±0.03 eV)

reaction: heat of reaction (eV); ΔG (eV)
CC(=O)C(C)N=[N+]=[N-] + C (methane) → CC(C)=O (acetone) + CCN=[N+]=[N-]: 0.115; 0.006
CC(=O)C(C)N=[N+]=[N-] + CN (methylamine) → CN=C(C)C(C)N=[N+]=[N-] + O (water): -0.085; -0.038
CC(=O)C(C)N=[N+]=[N-] + NO (hydroxylamine) → CC(=NO)C(C)N=[N+]=[N-] + O (water): -0.537; -0.470
CC(=O)C(C)N=[N+]=[N-] + [H][H] (hydrogen) → CC(=O)C(C)N + N#N (nitrogen): -3.376; -3.472
CC(=O)C(C)N=[N+]=[N-] + C (methane) → CC (ethane) + CC(=O)CN=[N+]=[N-]: 0.239; 0.193
CC(=O)C(C)N=[N+]=[N-] + C#N (hydrogen cyanide) → CC(N=[N+]=[N-])C(C)(O)C#N: -0.563; -0.043
CC(=O)C(C)N=[N+]=[N-] + ClCl (chlorine) → CC(N=[N+]=[N-])C(=O)CCl + Cl (hydrogen chloride): -1.064; -1.030
CC(=O)C(C)N=[N+]=[N-] + [H][H] (hydrogen) → CC(O)C(C)N=[N+]=[N-]: -0.761; -0.353